Computed bond dissociation enthalpies (gas phase, 298.15 K, ±0.02 eV):

c1nnnc2c1OCNC2

| bond | radicals formed | bond dissociation enthalpy (eV) |
| --- | --- | --- |
| C-H | [c]1nnnc2c1OCNC2 + [H] | 4.667 |
| C-H | [CH]1NCc2nnncc2O1 + [H] | 4.142 |
| N-H | c1nnnc2c1OC[N]C2 + [H] | 4.360 |
| C-H | [CH]1NCOc2cnnnc21 + [H] | 3.594 |

Cc1ccnc(O)c1F

| bond | radicals formed | bond dissociation enthalpy (eV) |
| --- | --- | --- |
| C-C | [CH3] + Oc1ncc[c]c1F | 4.640 |
| C-O | Cc1ccn[c]c1F + [OH] | 4.901 |
| C-F | Cc1[c]c(O)ncc1 + [F] | 5.405 |
| C-H | [CH2]c1ccnc(O)c1F + [H] | 3.965 |
| C-H | Cc1[c]cnc(O)c1F + [H] | 4.966 |
| C-H | Cc1c[c]nc(O)c1F + [H] | 4.748 |
| O-H | Cc1ccnc([O])c1F + [H] | 4.095 |

CC(C)(C)C1C=CCC1

| bond | radicals formed | bond dissociation enthalpy (eV) |
| --- | --- | --- |
| C-C | [CH3] + C[C](C)C1C=CCC1 | 3.757 |
| C-C | C[C](C)C + [CH]1C=CCC1 | 3.041 |
| C-H | [CH2]C(C)(C)C1C=CCC1 + [H] | 4.406 |
| C-H | CC(C)(C)[C]1C=CCC1 + [H] | 3.586 |
| C-H | CC(C)(C)C1[C]=CCC1 + [H] | 4.901 |
| C-H | CC(C)(C)C1C=[C]CC1 + [H] | 4.919 |
| C-H | CC(C)(C)C1C=C[CH]C1 + [H] | 3.647 |
| C-H | CC(C)(C)C1[CH]CC=C1 + [H] | 4.175 |